# Reaction thermochemistry, calculated (gas phase, 298.15 K, machine-learned potential, ±0.04 eV)

reaction: type | reaction enthalpy (eV)
FC(F)(F)CSCc1ccc(Cl)cc1 + chlorine, ClCl -> FC(F)(F)CSC(Cl)c1ccc(Cl)cc1 + hydrogen chloride, Cl: chlorination of a saturated carbon | -1.166
FC(F)(F)CSCc1ccc(Cl)cc1 + chlorine, ClCl -> FC(F)(F)C(Cl)SCc1ccc(Cl)cc1 + hydrogen chloride, Cl: chlorination of a saturated carbon | -0.999
FC(F)(F)CSCc1ccc(Cl)cc1 + methane, C -> CSCC(F)(F)F + Cc1ccc(Cl)cc1: exchange of groups with methane | 0.191
FC(F)(F)CSCc1ccc(Cl)cc1 + nitric acid, O[N+](=O)[O-] -> O=[N+]([O-])c1cc(CSCC(F)(F)F)ccc1Cl + water, O: nitration of the aromatic ring with nitric acid | -0.985
FC(F)(F)CSCc1ccccc1 + chlorine, ClCl -> FC(F)(F)CSCc1ccc(Cl)cc1 + hydrogen chloride, Cl: chlorination of the aromatic ring | -1.264
FC(F)(F)CSCc1ccccc1 + nitric acid, O[N+](=O)[O-] -> O=[N+]([O-])c1ccccc1CSCC(F)(F)F + water, O: nitration of the aromatic ring with nitric acid | -1.191
FC(F)(F)CSCc1ccccc1 + chlorine, ClCl -> FC(F)(F)C(Cl)SCc1ccccc1 + hydrogen chloride, Cl: chlorination of a saturated carbon | -1.007
FC(F)(F)CSCc1ccccc1 + chlorine, ClCl -> FC(F)(F)CSC(Cl)c1ccccc1 + hydrogen chloride, Cl: chlorination of a saturated carbon | -1.174
FC(F)(F)c1ccc(CSCBr)cc1 + methane, C -> Cc1ccc(CSCBr)cc1 + fluoroform, FC(F)F: exchange of groups with methane | 0.221
FC(F)(F)c1ccc(CSCBr)cc1 + hydrogen chloride, Cl -> FC(F)(F)c1ccc(CSCCl)cc1 + hydrogen bromide, Br: exchange of bromine for chlorine | 0.113
FC(F)(F)c1ccc(CSCBr)cc1 + hydrogen peroxide, OO -> O=S(CBr)Cc1ccc(C(F)(F)F)cc1 + water, O: oxidation of the sulfur atom with hydrogen peroxide | -2.180
FC(F)(F)c1ccc(CSCBr)cc1 + chlorine, ClCl -> FC(F)(F)c1ccc(CSCBr)c(Cl)c1 + hydrogen chloride, Cl: chlorination of the aromatic ring | -1.242